Calculated bonds broken and formed (isolated molecules, 298.15 K, bond dissociation enthalpies in kJ/mol, ±2 kJ/mol)

CC(C)(C)CN + Br -> CC(C)(C)CBr + N: ΔH -26.3 kJ/mol
  broken: C-N in CC(C)(C)CN 360.2, Br-H in Br 364.7
  formed: C-Br in CC(C)(C)CBr 302.6, N-H in N 448.6

O=CN1CCNCC1 + OO -> ON1CCNCC1 + O=CO: ΔH -114.7 kJ/mol
  broken: N-C in O=CN1CCNCC1 394.0, O-O in OO 209.5
  formed: N-O in ON1CCNCC1 261.4, C-O in O=CO 456.8

O=C(O)c1ccon1 + C -> Cc1cc(C(=O)O)no1 + [H][H]: ΔH 25.5 kJ/mol
  broken: C-H in O=C(O)c1ccon1 501.5, C-H in C 438.0
  formed: C-C in Cc1cc(C(=O)O)no1 478.6, H-H in [H][H] 435.4

C=CCC(O)CC(C)=O + BrBr -> C=CCC(O)CBr + CC(=O)Br: ΔH -39.1 kJ/mol
  broken: C-C in C=CCC(O)CC(C)=O 360.4, Br-Br in BrBr 192.5
  formed: C-Br in C=CCC(O)CBr 302.0, C-Br in CC(=O)Br 290.0

COc1nc(F)co1 + F -> CF + Oc1nc(F)co1: ΔH 18.8 kJ/mol
  broken: C-O in COc1nc(F)co1 225.3, F-H in F 570.3
  formed: C-F in CF 461.5, O-H in Oc1nc(F)co1 315.3